Calculated forces (±0.009 eV/Å), one bond to hydrogen stretched or pressed. Atoms in the order of the SMILES, hydrogens last

molecule	bond	relaxed length (Å)	length (Å)	force on H, away from its neighbour (eV/Å)	energy above the relaxed shape (eV)
CP(C)CCCl	C3–H10	1.091	1.003	3.706	0.149
CSCC#COC(C)=O	C8–H17	1.086	0.999	3.786	0.151
CC(C)(C)/C(=C/Br)C1CC1	C10–H25	1.078	1.401	-4.792	1.046